Binding of pairs of molecules (computed, isolated molecules, best geometry found, against the relaxed molecules far apart, ±0.004 eV)

pair                           binding energy (eV)  closest contact
C[C@@H](O)[C@@H]1CO1 with CCO  0.420                H···O 1.86 Å

23
C[C@@H](O)[C@@H]1CO1 and CCO, binding energy 0.420 eV
C 2.693 0.173 -1.154
C 1.313 0.084 -0.534
O 1.466 -0.340 0.799
C 0.633 1.432 -0.635
C 0.631 2.373 0.479
O -0.560 1.632 0.141
H 3.166 -0.806 -1.145
H 3.311 0.859 -0.576
H 2.640 0.529 -2.182
H 0.707 -0.636 -1.096
H 0.602 -0.622 1.139
H 0.551 1.829 -1.642
H 0.559 3.434 0.285
H 1.095 2.064 1.405
C -2.191 -1.673 -0.324
C -2.269 -1.420 1.168
O -1.185 -0.632 1.639
H -3.030 -2.287 -0.652
H -1.266 -2.191 -0.575
H -2.222 -0.733 -0.875
H -2.218 -2.358 1.718
H -3.216 -0.939 1.423
H -1.209 0.229 1.195